Computed electron affinities of radicals (isolated molecules, 298.15 K, from a machine-learned potential, ±2 kJ/mol)

radical: anion, electron affinity (kJ/mol)
[CH2]S(=O)(=O)c1ccccn1: [CH2-]S(=O)(=O)c1ccccn1, 229